Conformers (calculated, isolated molecules, atoms numbered as in the SMILES, hydrogens last, from a machine-learned potential, ±0.004 eV)

O=N[C@@H](CCCl)C(=O)O:

{"conformer": "1", "shape": "O1-N2-C3-C4 95°; N2-C3-C4-C5 -180°; C3-C4-C5-Cl6 61°; N2-C3-C7-O8 -105°; C3-C7-O9-H15 -177°", "energy_above_the_lowest_ev": 0.000}
{"conformer": "2", "shape": "O1-N2-C3-C4 -2°; N2-C3-C4-C5 -73°; C3-C4-C5-Cl6 -63°; N2-C3-C7-O8 -109°; C3-C7-O9-H15 -177°", "energy_above_the_lowest_ev": 0.012}
{"conformer": "3", "shape": "O1-N2-C3-C4 100°; N2-C3-C4-C5 178°; C3-C4-C5-Cl6 178°; N2-C3-C7-O8 125°; C3-C7-O9-H15 179°", "energy_above_the_lowest_ev": 0.079}
{"conformer": "4", "shape": "O1-N2-C3-C4 114°; N2-C3-C4-C5 -69°; C3-C4-C5-Cl6 -178°; N2-C3-C7-O8 118°; C3-C7-O9-H15 179°", "energy_above_the_lowest_ev": 0.089}

O=C1C[C@@H](O)CN1C1CC1:

{"conformer": "1", "shape": "C3-C4-O5-H14 55°; C6-N7-C8-C9 68°", "energy_above_the_lowest_ev": 0.000}
{"conformer": "2", "shape": "C3-C4-O5-H14 -57°; C6-N7-C8-C9 134°", "energy_above_the_lowest_ev": 0.004}
{"conformer": "3", "shape": "C3-C4-O5-H14 -72°; C6-N7-C8-C9 -67°", "energy_above_the_lowest_ev": 0.027}
{"conformer": "4", "shape": "C3-C4-O5-H14 52°; C6-N7-C8-C9 -131°", "energy_above_the_lowest_ev": 0.032}
{"conformer": "5", "shape": "C3-C4-O5-H14 -170°; C6-N7-C8-C9 -68°", "energy_above_the_lowest_ev": 0.038}